**Calculated acidities (gas phase, 298.15 K, ±0.02 eV)**

CS(=O)(=O)C1CC(CN)CCC1F

| ion formed | atom | deprotonation enthalpy (eV) |
| --- | --- | --- |
| CS(=O)(=O)[C-]1CC(CN)CCC1F | C | 15.411 |
| [CH2-]S(=O)(=O)C1CC(CN)CCC1F | C | 15.687 |
| CS(=O)(=O)C1CC(C[NH-])CCC1F | N | 16.636 |

CC(C)C(S)NC(=O)c1ccccc1

| ion formed | atom | deprotonation enthalpy (eV) |
| --- | --- | --- |
| CC(C)C([S-])NC(=O)c1ccccc1 | S | 14.708 |
| CC(C)C(S)[N-]C(=O)c1ccccc1 | N | 14.835 |

CSc1cccc(CO)c1

| ion formed | atom | deprotonation enthalpy (eV) |
| --- | --- | --- |
| CSc1cccc(C[O-])c1 | O | 15.871 |

COC(=O)CC(C)(OC)OC

| ion formed | atom | deprotonation enthalpy (eV) |
| --- | --- | --- |
| COC(=O)[CH-]C(C)(OC)OC | C | 15.857 |

CC(CN)Cc1ccccc1

| ion formed | atom | deprotonation enthalpy (eV) |
| --- | --- | --- |
| CC(C[NH-])Cc1ccccc1 | N | 16.889 |

N#CC(O)(Cc1ccco1)C(=O)O

| ion formed | atom | deprotonation enthalpy (eV) |
| --- | --- | --- |
| N#CC(O)(Cc1ccco1)C(=O)[O-] | O | 13.759 |

C=C(c1c(CC)c(Br)c2nnc(C=NO)nc2c1F)C(F)(F)F

| ion formed | atom | deprotonation enthalpy (eV) |
| --- | --- | --- |
| C=C(c1c(CC)c(Br)c2nnc(C=N[O-])nc2c1F)C(F)(F)F | O | 14.530 |

CN(CC1CC1)C(=O)CC(F)(F)F

| ion formed | atom | deprotonation enthalpy (eV) |
| --- | --- | --- |
| CN(CC1CC1)C(=O)[CH-]C(F)(F)F | C | 15.394 |